# Isomers, calculated (gas phase, 298.15 K)

## C7H17ClO2Si (±0.5 kcal/mol)

| isomer | enthalpy above the lowest of these (kcal/mol) |
| --- | --- |
| C[Si](C)(C)[C@H](O)[C@@H](O)CCCl | 0.0 |
| COC(Cl)(C[Si](C)(C)C)OC | 5.9 |
| CO[C@](O)(CCCl)[Si](C)(C)C | 6.6 |
| C[Si](C)(C)COCOCCCl | 16.0 |
| COC(CCl)(OC)[Si](C)(C)C | 20.2 |

## C18H28N2O (±0.3 kcal/mol)

| isomer | enthalpy above the lowest of these (kcal/mol) |
| --- | --- |
| CC(C)(C)[C@H](/N=C/c1ccccc1)O[C@@H]1CCCCCN1 | 0.0 |
| CC(C)(C)[C@H](/N=C/c1ccccc1)O[C@H]1CCCCCN1 | 0.8 |
| CC(C)(C)[C@H](/N=C\c1ccccc1)O[C@H]1CCCCCN1 | 6.6 |
| CC(C)(C)[C@H](/N=C\c1ccccc1)O[C@@H]1CCCCCN1 | 8.7 |

## C13H20N2 (±0.7 kcal/mol)

| isomer | enthalpy above the lowest of these (kcal/mol) |
| --- | --- |
| CCN1CCN(Cc2ccccc2)CC1 | 0.0 |
| CN(C)C1CCN(c2ccccc2)CC1 | 7.2 |
| CN(C)C/C=C/c1cccc(N(C)C)c1 | 18.4 |
| CN(C)/C=C/N(C)CCc1ccccc1 | 18.6 |